## Geometry, computed (gas phase, Å, at the energy minimum)

### CC[C@@H](CO)CC(=O)O, C6H12O3

Rotational constants (GHz): 2.554, 1.080, 0.894

21
CC[C@@H](CO)CC(=O)O
C 1.79 -0.46 -1.29
H -2.19 -0.72 1.06
H -0.69 -1.45 -0.65
C -0.94 0.62 -1.03
H 0.09 0.89 2.33
C 1.09 -0.48 0.03
H 1.37 0.43 0.56
H -1.33 1.59 1.57
O 2.22 -1.67 -1.68
H -1.50 0.59 3.02
H -2.01 0.75 -0.88
H 0.53 1.86 -1.19
O 1.93 0.52 -1.99
O -0.33 1.87 -0.76
C -0.44 -0.52 -0.14
H 1.42 -1.35 0.60
C -1.13 -0.55 1.23
H -0.76 -1.42 1.78
C -0.96 0.70 2.08
H 2.62 -1.56 -2.55
H -0.79 0.36 -2.08

### CC[C@@H](CO)CCO, C6H14O2

Rotational constants (GHz): 2.823, 1.356, 1.029

22
CC[C@@H](CO)CCO
C -0.17 1.67 -0.33
O -0.47 2.06 1.00
H 0.34 1.90 1.50
C 0.68 -0.61 0.42
H 2.48 0.13 -0.50
O 2.15 1.03 1.35
H 2.75 -0.90 0.92
C -1.87 -1.81 -0.72
H -2.05 -0.10 0.58
H -2.29 0.25 -1.12
H -1.39 -2.44 0.03
H 0.81 2.05 -0.63
C 2.11 -0.12 0.50
C -1.68 -0.33 -0.42
H -1.46 -2.07 -1.69
H 0.11 -0.04 -1.56
H 0.71 -1.66 0.12
H 3.05 1.37 1.37
H -2.93 -2.07 -0.73
H -0.92 2.14 -0.97
C -0.23 0.15 -0.53
H 0.26 -0.59 1.43

### CC[C@@H](CO)OC(C)=O, C6H12O3

Rotational constants (GHz): 1.756, 1.385, 0.854

21
CC[C@@H](CO)OC(C)=O
C 1.36 0.43 1.17
C -1.14 -1.90 -1.98
H 0.66 -1.08 2.56
H -0.79 -2.75 -1.40
H 0.43 1.93 -1.21
H 0.57 2.71 0.36
H -0.80 0.53 1.13
H -1.91 1.85 -0.57
C 0.05 0.64 0.45
H 2.41 -1.02 2.39
H 2.18 0.57 0.46
H -2.12 -2.11 -2.39
C -1.21 -0.69 -1.10
O -2.20 -0.01 -0.93
H -0.43 -1.72 -2.78
O -1.32 2.55 -0.28
C 1.47 -0.94 1.84
H 1.43 -1.74 1.11
H 1.45 1.22 1.92
O -0.03 -0.44 -0.53
C -0.03 2.01 -0.22

### CC[C@@H](CO)c1ccc(Cl)cc1, C10H13ClO

Rotational constants (GHz): 1.439, 0.423, 0.377

25
CC[C@@H](CO)c1ccc(Cl)cc1
C 0.01 0.24 0.34
H 1.49 0.75 -1.14
H 1.42 3.17 -0.68
O 1.73 -1.61 1.84
Cl -0.11 4.69 1.16
C -0.87 2.13 1.58
C -1.64 -1.15 -1.80
H 0.50 -1.14 -2.03
H 1.43 -2.89 0.32
H -2.40 -1.60 -1.16
H -0.16 -2.67 -1.50
C -0.06 2.98 0.85
H -1.45 0.09 1.89
H 1.70 -0.67 2.01
C -0.25 -1.59 -1.38
C 0.82 1.13 -0.37
H -1.75 -0.07 -1.73
H 2.21 -1.38 -0.17
H -0.68 -1.72 0.72
C 0.79 2.49 -0.13
H -1.53 2.53 2.34
C -0.82 0.76 1.32
C 0.07 -1.25 0.08
C 1.43 -1.81 0.47
H -1.85 -1.44 -2.83

### CC[C@@H](CO)c1ccc(N)cc1, C10H15NO

Rotational constants (GHz): 1.566, 0.560, 0.511

27
CC[C@@H](CO)c1ccc(N)cc1
C -1.38 0.19 -0.78
H -0.68 2.14 0.98
C 0.02 0.45 -2.89
H -1.97 -0.35 -2.75
H -3.40 -0.57 -0.82
C 1.92 0.24 2.04
H 1.15 2.17 2.61
H 3.73 -0.34 2.76
H -2.85 -0.07 0.78
H -0.30 1.49 -3.00
C 1.03 1.31 1.95
H 3.23 1.15 3.30
C -0.01 1.29 1.03
H -0.75 -1.40 -2.08
H 0.21 0.05 -3.88
H -1.72 1.23 -0.90
O -2.26 -1.93 0.11
H 0.60 -1.70 -0.40
N 2.94 0.23 3.00
C -1.05 -0.36 -2.16
H -1.53 -1.96 0.74
H 2.43 -1.68 1.23
C 0.70 -0.85 0.26
C -0.20 0.21 0.17
C -2.55 -0.57 -0.14
C 1.74 -0.84 1.18
H 0.95 0.45 -2.33

### CCC[C@@H](Br)CO, C5H11BrO

Rotational constants (GHz): 2.279, 1.017, 0.737

18
CCC[C@@H](Br)CO
O 1.71 1.53 -2.65
H 0.76 0.42 1.04
H -1.90 -0.44 2.40
H -0.29 -0.90 2.94
C -0.07 0.15 0.38
Br -1.00 -0.08 -2.32
C 0.46 0.19 -1.03
H -1.45 -1.48 0.17
C -1.10 -1.17 2.27
H 0.43 2.32 -1.22
H -0.84 0.92 0.50
H 1.13 -0.65 -1.23
C -0.63 -1.20 0.82
H 0.15 -1.96 0.70
C 1.14 1.50 -1.37
H 1.97 1.63 -0.67
H 1.00 1.37 -3.28
H -1.48 -2.14 2.58